# Isomers, calculated (isolated molecules, 298.15 K)

## C6H9BO5 (±0.2 kcal/mol)

| isomer | relative enthalpy (kcal/mol) |
| --- | --- |
| C=C[C@@H](O/C=C/C(=O)O)B(O)O | 0.0 |
| C=C[C@@H](O/C=C\C(=O)O)B(O)O | 1.1 |

## C5H10N2O3S2 (±0.2 kcal/mol)

| isomer | relative enthalpy (kcal/mol) |
| --- | --- |
| C[S@@](=O)C[C@](N)(C#N)S(C)(=O)=O | 0.0 |
| C[S@@](=O)C[C@@](N)(C#N)S(C)(=O)=O | 0.5 |

## C12H23N5O3S (±0.3 kcal/mol)

| isomer | relative enthalpy (kcal/mol) |
| --- | --- |
| C[C@@H](CN)[C@@]1(Cn2nccn2)CCN[C@@](O)(S(C)(=O)=O)C1 | 0.0 |
| C[C@@H](CN)[C@]1(Cn2nccn2)CCN[C@](O)(S(C)(=O)=O)C1 | 0.0 |
| C[C@@H](CN)[C@@]1(Cn2nccn2)CCN[C@](O)(S(C)(=O)=O)C1 | 2.1 |

## C6H10F3N (±0.2 kcal/mol)

| isomer | relative enthalpy (kcal/mol) |
| --- | --- |
| C/C=C/N(C)CC(F)(F)F | 0.0 |
| C/C=C\N(C)CC(F)(F)F | 3.8 |

## C9H10O3 (±0.2 kcal/mol)

| isomer | relative enthalpy (kcal/mol) |
| --- | --- |
| C=C/C=C(/C(C)=O)C(=O)[C@@H]1CO1 | 0.0 |
| C=C/C=C(\C(C)=O)C(=O)[C@@H]1CO1 | 0.1 |

## C16H15N3O2S (±0.9 kcal/mol)

| isomer | relative enthalpy (kcal/mol) |
| --- | --- |
| Nc1cc(C=O)cc(C(=O)Nc2cc3c(cn2)CCSC3)c1 | 0.0 |
| CS(=O)(=O)c1cc(NCc2ccccn2)c2ccncc2c1 | 24.6 |
| C=Cc1c(SC)ccc(C(C)=O)c1/C=N/c1cc(O)ncn1 | 35.0 |
| C#Cc1ccc(/C=C/c2ccc(S(N)(=O)=O)nc2N)cc1C | 57.3 |
| O=S(=O)(NC#Cc1ccccc1)[C@@H]1CCc2ncncc2C1 | 61.2 |
| C[C@@H](c1ccccc1)[C@@]12O[C@@H](CC(=O)c3nccnn3)[C@@H]1S2 | 88.9 |